## Acidities (calculated, gas phase, 298.15 K, ±0.5 kcal/mol)

### CN(C)CC(=O)SCO

ion formed: atom; deprotonation enthalpy (kcal/mol)
CN(C)[CH-]C(=O)SCO: C; 351.9

### C=C(C)CC(N)CC#N

C=C(C)CC(N)[CH-]C#N: C; 370.1
C=C(C)CC([NH-])CC#N: N; 378.3